## Tautomers, computed (gas phase, 298.15 K, ±1.4 kJ/mol)

tautomer A	tautomer B	ΔH (A to B) (kJ/mol)	ΔG (A to B) (kJ/mol)
O=C(O)Cn1ccnn1	OC(O)=Cn1ccnn1	66	69
Sc1cnn[nH]1	SC1=NN=NC1	73	73
Sc1cnn[nH]1	S=C1CN=NN1	41	42
Sc1cnn[nH]1	S=c1cn[nH][nH]1	53	56
Sc1cnn[nH]1	Sc1cn[nH]n1	-15	-16
CC(=O)C1C=N1	CC(=O)C1=CN1	140	136
CC(=O)C1C=N1	C=C(O)C1C=N1	50	52
CC(=O)C1C=N1	C=C(O)C1=CN1	177	176
CC(=O)C1C=N1	CC(O)=C1C=N1	102	101
CC(=O)CC1C=N1	C=C(O)CC1C=N1	47	50
CC(=O)CC1C=N1	CC(O)=CC1C=N1	30	32
CC(=O)OC1C=N1	C=C(O)OC1C=N1	100	104
COC(=O)C1C=N1	COC(O)=C1C=N1	181	178
COC(=O)C1C=N1	COC(=O)C1=CN1	148	146
CC1CC(=O)OC1=O	CC1=C(O)OC(=O)C1	84	82
CC1CC(=O)OC1=O	CC1C=C(O)OC1=O	89	88
CC1CC(=O)OC1=O	Cc1cc(O)oc1O	150	146
CCC1CC(=O)OC1=O	CCc1cc(O)oc1O	152	148
CCC1CC(=O)OC1=O	CCC1C=C(O)OC1=O	88	88
CCC1CC(=O)OC1=O	CCC1=C(O)OC(=O)C1	86	83